## Calculated conformers (isolated molecules, atoms numbered as in the SMILES, hydrogens last, from a machine-learned potential, ±0.1 kcal/mol)

### c1nc2c(s1)CCCCC[C@@H]2Oc1nnn[nH]1

conformer,shape,ΔE (kcal/mol)
1,C10-C11-O12-C13 172°; C11-O12-C13-N14 -18°,0.00
2,C10-C11-O12-C13 82°; C11-O12-C13-N14 3°,1.08
3,C10-C11-O12-C13 139°; C11-O12-C13-N14 -142°; hydrogen bond N17-H···N2 2.00 Å,1.51
4,C10-C11-O12-C13 169°; C11-O12-C13-N14 -17°,1.73
5,C10-C11-O12-C13 -71°; C11-O12-C13-N14 12°,1.98

### c1nc2c(s1)CCCCN2

conformer,shape,ΔE (kcal/mol)
1,differs in other angles,0.00
2,differs in other angles,1.47

### c1nc2c(s1)CCCSCN2

conformer,shape,ΔE (kcal/mol)
1,differs in other angles,0.00
2,differs in other angles,0.05

### c1nc2c(s1)CCS[C@@H]1CCNC[C@@H]21

conformer,shape,ΔE (kcal/mol)
1,S8 on C9 equatorial; C3 on C14 equatorial,0.00
2,differs in other angles,3.47
3,differs in other angles,4.82
4,differs in other angles,6.26